Reaction enthalpies from bond strengths (calculated, gas phase, 298.15 K, bond dissociation enthalpies in kcal/mol, machine-learned potential, ±0.5 kcal/mol)

O=CCC=CCC1CC1 + Cl → ClC1CC1 + CC=CCC=O; broken C-C in O=CCC=CCC1CC1 84.0, Cl-H in Cl 103.0; formed C-Cl in ClC1CC1 91.7, C-H in CC=CCC=O 87.4; ΔH 187.0 - 179.1 = 7.9 kcal/mol